Molecules relaxed and distorted: calculated positions (Å); atoms in the order of the SMILES, hydrogens last

C#CCC[C@@H](Br)CCO

6.7 kcal/mol higher:
atom,x (Å),y (Å),z (Å)
C1,0.248,-4.472,0.252
C2,0.112,-3.336,0.583
C3,-0.105,-1.943,1.017
C4,0.320,-0.932,-0.088
C5,0.055,0.492,0.253
Br6,1.192,1.011,1.749
C7,0.291,1.431,-0.933
C8,-0.159,2.820,-0.617
O9,-1.556,2.824,-0.338
H10,0.331,-5.496,-0.070
H11,0.587,-1.746,1.884
H12,-1.089,-1.803,1.387
H13,-0.308,-1.211,-0.982
H14,1.325,-1.094,-0.388
H15,-0.964,0.633,0.667
H16,-0.295,1.046,-1.753
H17,1.332,1.394,-1.203
H18,0.447,3.234,0.176
H19,0.104,3.455,-1.543
H20,-1.825,3.690,-0.043

Relaxed:
atom,x (Å),y (Å),z (Å)
C1,0.242,-4.476,0.242
C2,0.103,-3.337,0.607
C3,-0.055,-1.946,1.027
C4,0.287,-0.969,-0.097
C5,0.041,0.482,0.262
Br6,1.218,1.005,1.751
C7,0.273,1.418,-0.909
C8,-0.146,2.846,-0.644
O9,-1.536,2.830,-0.343
H10,0.362,-5.484,-0.068
H11,0.583,-1.757,1.890
H12,-1.085,-1.784,1.351
H13,-0.338,-1.196,-0.964
H14,1.326,-1.105,-0.403
H15,-0.960,0.624,0.663
H16,-0.318,1.039,-1.748
H17,1.323,1.391,-1.201
H18,0.427,3.258,0.189
H19,0.050,3.452,-1.533
H20,-1.799,3.710,-0.072

COP(=O)(OC)OCC=O

Relaxed:
atom,x (Å),y (Å),z (Å)
C1,-0.265,-1.343,-2.750
O2,0.631,-0.861,-1.740
P3,0.003,-0.259,-0.435
O4,-0.909,-1.113,0.319
O5,-0.598,1.088,-0.963
C6,-1.498,1.827,-0.116
O7,1.308,0.147,0.360
C8,1.579,-0.474,1.599
C9,0.966,0.267,2.758
O10,0.276,1.246,2.652
H11,-0.828,-0.514,-3.172
H12,0.354,-1.798,-3.515
H13,-0.944,-2.081,-2.328
H14,-2.319,1.185,0.193
H15,-0.967,2.195,0.757
H16,-1.865,2.651,-0.717
H17,1.207,-1.501,1.625
H18,2.661,-0.495,1.729
H19,1.206,-0.167,3.745

5.7 kcal/mol higher:
atom,x (Å),y (Å),z (Å)
C1,-0.242,-1.341,-2.732
O2,0.597,-0.883,-1.758
P3,0.028,-0.254,-0.406
O4,-0.916,-1.108,0.360
O5,-0.619,1.047,-0.975
C6,-1.475,1.813,-0.122
O7,1.344,0.186,0.363
C8,1.588,-0.481,1.611
C9,0.967,0.260,2.763
O10,0.276,1.233,2.660
H11,-0.822,-0.492,-3.141
H12,0.350,-1.826,-3.474
H13,-0.963,-2.062,-2.309
H14,-2.281,1.199,0.188
H15,-0.962,2.201,0.791
H16,-1.859,2.666,-0.712
H17,1.217,-1.487,1.606
H18,2.678,-0.495,1.723
H19,1.209,-0.148,3.759

C/N=C(/CCN)CC(=O)O

Relaxed:
atom,x (Å),y (Å),z (Å)
C1,-0.699,1.975,-1.623
N2,-0.854,1.505,-0.256
C3,-0.814,0.256,-0.017
C4,-0.934,-0.156,1.433
C5,0.399,-0.040,2.156
N6,1.387,-0.954,1.559
C7,-0.639,-0.826,-1.068
C8,0.651,-0.729,-1.876
O9,0.661,-0.701,-3.078
O10,1.778,-0.690,-1.167
H11,-1.132,1.309,-2.371
H12,0.364,2.082,-1.851
H13,-1.159,2.955,-1.707
H14,-1.313,-1.177,1.515
H15,-1.648,0.508,1.918
H16,0.262,-0.221,3.224
H17,0.768,0.977,2.029
H18,1.143,-1.913,1.776
H19,2.299,-0.797,1.970
H20,-1.458,-0.792,-1.786
H21,-0.659,-1.806,-0.590
H22,1.600,-0.766,-0.195

14.0 kcal/mol higher:
atom,x (Å),y (Å),z (Å)
C1,-0.699,1.998,-1.630
N2,-0.854,1.500,-0.234
C3,-0.804,0.264,-0.025
C4,-0.966,-0.137,1.465
C5,0.417,-0.071,2.183
N6,1.360,-0.965,1.555
C7,-0.631,-0.833,-1.042
C8,0.615,-0.781,-1.933
O9,0.699,-0.703,-3.066
O10,1.737,-0.664,-1.167
H11,-1.118,1.259,-2.330
H12,0.320,2.099,-1.866
H13,-1.153,2.962,-1.691
H14,-1.295,-1.152,1.551
H15,-1.633,0.516,1.925
H16,0.270,-0.222,3.283
H17,0.755,0.987,2.048
H18,1.113,-1.914,1.786
H19,2.326,-0.779,1.953
H20,-1.442,-0.802,-1.757
H21,-0.683,-1.835,-0.598
H22,1.567,-0.766,-0.219

C=CO[C@@H](/C=C\F)c1ccc(C(F)(F)F)cc1

66.7 kcal/mol higher:
atom,x (Å),y (Å),z (Å)
C1,2.461,1.010,3.159
C2,1.418,1.710,2.711
O3,0.534,1.376,1.734
C4,0.718,0.119,1.102
C5,0.221,-0.987,1.989
C6,0.916,-2.061,2.327
F7,2.181,-2.244,1.903
C8,-0.050,0.130,-0.199
C9,0.155,-0.917,-1.099
C10,-0.541,-0.963,-2.294
C11,-1.458,0.043,-2.596
C12,-2.183,-0.015,-3.905
F13,-3.170,0.883,-3.982
F14,-1.359,0.218,-4.938
F15,-2.726,-1.222,-4.117
C16,-1.669,1.086,-1.709
C17,-0.917,0.887,-0.716
H18,2.735,0.033,2.797
H19,3.066,1.453,3.934
H20,1.170,2.682,3.110
H21,1.778,-0.026,0.883
H22,-0.792,-0.905,2.359
H23,0.570,-2.870,2.949
H24,0.863,-1.700,-0.859
H25,-0.381,-1.774,-2.991
H26,-2.379,1.863,-1.947
H27,-1.118,1.944,0.182

Relaxed:
atom,x (Å),y (Å),z (Å)
C1,2.461,1.010,3.159
C2,1.418,1.710,2.711
O3,0.534,1.376,1.734
C4,0.718,0.119,1.102
C5,0.221,-0.987,1.989
C6,0.916,-2.061,2.327
F7,2.181,-2.244,1.903
C8,-0.050,0.130,-0.199
C9,0.155,-0.917,-1.099
C10,-0.541,-0.963,-2.294
C11,-1.458,0.043,-2.596
C12,-2.183,-0.015,-3.905
F13,-3.170,0.883,-3.982
F14,-1.359,0.218,-4.938
F15,-2.726,-1.222,-4.117
C16,-1.669,1.086,-1.709
C17,-0.963,1.130,-0.508
H18,2.735,0.033,2.797
H19,3.066,1.453,3.934
H20,1.170,2.682,3.110
H21,1.778,-0.026,0.883
H22,-0.792,-0.905,2.359
H23,0.570,-2.870,2.949
H24,0.863,-1.700,-0.859
H25,-0.381,-1.774,-2.991
H26,-2.379,1.863,-1.947
H27,-1.118,1.944,0.182